## Computed bond dissociation enthalpy by substituent (gas phase, 298.15 K, ±0.5 kcal/mol)

substituent: molecule; product; bond dissociation enthalpy (kcal/mol)
methylsulfinyl: C=CCCOCS(C)=O; C=CCC[O] + [CH2]S(C)=O; 85.0
H: C=CCCOC; C=CCC[O] + [CH3]; 83.7
dimethylamino: C=CCCOCN(C)C; C=CCC[O] + [CH2]N(C)C; 81.6
2-thienyl: C=CCCOCc1cccs1; C=CCC[O] + [CH2]c1cccs1; 70.8
chloromethyl: C=CCCOCCCl; C=CCC[O] + [CH2]CCl; 85.1
cyanomethyl: C=CCCOCCC#N; C=CCC[O] + [CH2]CC#N; 86.9